Geometry, calculated (gas phase, Å, at the energy minimum)

**CS(=O)(=O)c1nc(/C(=N/O/C=N\O)C(N)=O)nc2c(O)ncnc12, C10H9N7O6S**

Rotational constants (GHz): 0.331, 0.135, 0.105

33
CS(=O)(=O)c1nc(/C(=N/O/C=N\O)C(N)=O)nc2c(O)ncnc12 C10H9N7O6S
N 0.0429 0.6282 0.8714
H 4.5465 -0.6868 -2.5759
O -1.9298 1.8021 -0.8893
H -5.3679 -3.6199 -2.6949
C 1.1669 1.0155 1.4036
H -3.8307 -0.7015 -1.0760
O 1.6259 0.9621 3.9703
H -1.5214 -3.7887 -2.2320
N 4.7315 0.3311 -0.5682
H -4.2629 0.9716 -0.9228
N -1.2272 -1.6296 -1.3103
H -0.7402 2.5265 4.1937
C -2.4754 -3.2881 -2.2060
H -1.0943 0.9939 3.3380
C 2.4231 0.8024 0.7721
O 1.6087 3.1659 2.8117
S 1.0783 1.8524 2.9949
H -1.1060 2.5460 2.4400
O -4.6506 -3.0465 -2.4167
C -1.2065 -0.4248 -0.8814
N 3.5870 1.1922 1.3491
C 2.3503 0.1617 -0.4700
C 3.6092 -0.0466 -1.1165
O 3.6213 -0.6399 -2.3022
C 0.1094 0.0131 -0.3420
N 1.1878 -0.2360 -1.0383
N -3.5753 0.2427 -0.8466
C -0.6597 1.9836 3.2538
N -3.5370 -3.8908 -2.5462
H 5.6099 1.2249 1.0755
C 4.6605 0.9328 0.6495
O -2.4869 -1.9900 -1.8016
C -2.2875 0.6404 -0.8865

**C=CCO[C@@H](C=C)C(C)(C)C, C10H18O**

Rotational constants (GHz): 1.461, 0.768, 0.653

29
C=CCO[C@@H](C=C)C(C)(C)C C10H18O
H 1.7003 -0.9195 1.8426
H 0.7257 0.5742 -0.2718
H -3.3000 -0.7191 -0.8957
C 0.0352 -0.2507 -0.0538
H -2.4989 -1.0865 0.6377
C 2.7992 1.4465 1.7724
H 0.8622 2.0056 2.3574
H -1.9864 0.4033 -2.7695
H -2.0672 -1.9734 -0.8308
C -1.7867 1.4270 -0.2715
C 0.9488 -0.1840 2.1452
H 2.3157 -2.5422 -1.3588
H -2.7152 1.6917 -0.7788
H -1.0493 2.2016 -0.4912
H 0.6238 -0.4234 3.1575
C -2.3503 -0.9970 -0.4369
H -0.3022 0.8654 -2.5112
O -0.2210 -0.2968 1.3489
C -1.0628 0.1228 -2.2621
C -1.2975 0.0628 -0.7549
H -0.7359 -0.8391 -2.6551
H 2.4475 -0.7005 -1.2640
H 3.4740 0.6439 1.5027
C 1.8772 -1.5993 -1.0645
H -1.9677 1.4196 0.8013
C 0.6778 -1.5345 -0.4881
H 0.1248 -2.4434 -0.2798
C 1.5336 1.1936 2.1009
H 3.1955 2.4516 1.7720

**O=C(N[C@@H]1CCSc2[nH]ncc21)[C@@]12CCS[C@H]1CCCCOC2, C16H23N3O2S2**

Rotational constants (GHz): 0.367, 0.178, 0.153

46
O=C(N[C@@H]1CCSc2[nH]ncc21)[C@@]12CCS[C@H]1CCCCOC2 C16H23N3O2S2
H -0.7666 -0.7152 0.9571
C -2.2539 -1.2681 -0.5038
S 0.6546 1.1605 4.4865
C -1.6657 2.1638 1.4892
C 2.1024 2.1803 2.3362
H -2.3244 -0.2334 -0.8452
H -2.7409 -0.8316 -3.2849
H 2.4689 0.2547 -2.5653
C -0.3530 1.9851 1.9847
N 1.2151 1.0251 0.3793
H 0.1767 0.3227 -3.5868
O -0.7790 -1.4482 -3.2887
C 0.9748 2.1302 1.3074
N -1.8742 1.5006 3.4878
H -3.0397 -1.3817 0.2437
C 2.0288 -0.6305 -2.1042
H -2.0203 -3.1874 -1.4833
C 0.6104 -0.3376 -1.5824
O -0.0201 1.9659 -1.2603
C 2.9068 -1.1592 -0.9732
C 0.5604 0.9875 -0.8096
H 3.6674 -1.8436 -1.3397
C -0.3509 -0.1963 -2.7852
H -0.9750 -2.4443 0.7514
C -0.5391 1.5543 3.2827
S 1.7954 -2.0449 0.1743
H 3.3919 -0.3499 -0.4317
H -1.9582 2.4894 0.5053
H 2.9357 1.0422 3.9775
H 0.9877 3.0392 0.7095
C 0.2725 -1.5773 -0.7340
H 3.0560 2.1467 1.8069
H 2.0492 3.1257 2.8772
H -2.4139 -2.4907 -3.7934
N -2.5853 1.8765 2.4009
H -3.5885 -2.4516 -1.7143
H 1.9269 -1.3966 -2.8757
C -2.5189 -2.2322 -1.6688
H 1.4541 0.1253 0.7823
H -1.2020 0.4219 -2.5128
C -0.9184 -1.4965 0.2090
H 0.0960 -2.3759 -1.4512
H -2.3575 1.2316 4.3242
H 2.0114 0.0602 2.8434
C 2.0546 1.0313 3.3389
C -2.1522 -1.7279 -3.0607